Conformers of C=CCC[C@@H](Br)[S@](C)=O (computed, gas phase, atoms numbered as in the SMILES, hydrogens last, ±0.1 kcal/mol)

| conformer | shape | ΔE (kcal/mol) |
| --- | --- | --- |
| 1 | C1-C2-C3-C4 12°; C2-C3-C4-C5 68°; C3-C4-C5-Br6 73°; C4-C5-S7-C8 168° | 0.00 |
| 2 | C1-C2-C3-C4 120°; C2-C3-C4-C5 177°; C3-C4-C5-Br6 69°; C4-C5-S7-C8 168° | 0.17 |
| 3 | C1-C2-C3-C4 114°; C2-C3-C4-C5 175°; C3-C4-C5-Br6 -63°; C4-C5-S7-C8 164° | 0.41 |
| 4 | C1-C2-C3-C4 113°; C2-C3-C4-C5 -61°; C3-C4-C5-Br6 164°; C4-C5-S7-C8 169° | 0.58 |
| 5 | C1-C2-C3-C4 -7°; C2-C3-C4-C5 -70°; C3-C4-C5-Br6 156°; C4-C5-S7-C8 167° | 1.26 |